## Computed geometry (gas phase, Å, at the energy minimum)

38
C14H15N5O4
N -1.1522 2.1645 0.3607
C 1.4918 -1.2932 -1.3686
O 0.0196 2.6884 0.9477
H -2.6443 -0.8296 -3.1219
C 4.7793 2.3721 2.2932
H -2.8781 -2.9183 -0.8917
C -0.7456 -0.9211 2.8588
H 3.2711 -1.5509 -0.8965
C -2.9339 -1.8892 -1.2516
C 0.5589 0.7264 -0.0246
H 5.8217 2.3385 2.5908
C 1.5853 -0.1500 -0.3838
C -2.6070 -1.8465 -2.7360
H -3.3228 -2.4503 -3.2913
H 4.5613 3.2931 1.7550
N 2.8161 0.0211 0.0957
H -2.8865 2.0261 -1.3734
N -1.8410 0.3035 -0.8515
C -1.9879 -1.0766 -0.3808
H -0.9983 -1.5202 -0.4172
H -3.7500 0.5098 -1.6551
H -3.2508 -1.7423 1.1635
C 4.4841 1.1831 1.4285
N -2.4875 -1.1066 1.0003
H 4.1318 2.3651 3.1689
O 2.6192 -1.9800 -1.4850
C -3.0978 1.0409 -0.9694
C -1.5870 -1.0338 2.0001
H -1.6073 -2.2284 -2.9230
C 3.0724 1.0659 0.8858
C 0.9959 1.8147 0.7444
H -3.9588 -1.5542 -1.0734
N 2.2096 2.0215 1.2198
O 0.5018 -1.5350 -2.0039
O 5.2977 0.3333 1.1574
H -3.5938 1.1623 -0.0046
C -0.8552 1.0169 -0.2040
H -0.0316 -0.8207 3.6365
SMILES: C#CN[C@@H](CC)N(C)c1noc2nc(C(C)=O)nc(C(=O)O)c12

22
C5H13O3P
H -2.2138 2.3345 0.7290
H -0.4383 1.5133 -2.9663
H -1.2512 2.8613 2.1333
H -0.7851 3.3742 0.4958
H 1.5363 -0.4867 0.6201
C -0.1576 -1.8067 0.9724
H 0.0923 -3.7491 1.9027
O 0.6642 1.5373 -1.2070
H 0.9407 -1.3005 -0.8224
C 0.6311 -0.8222 0.1108
C -1.2153 2.5699 1.0897
H -1.0669 -2.0918 0.4429
H -0.4712 -1.3076 1.8900
O -0.3786 1.4077 1.0192
C 0.5960 1.4703 -2.6358
C 0.6674 -3.0401 1.3093
P -0.3147 0.6213 -0.3490
H 1.1525 2.3223 -3.0119
H 0.9941 -3.5489 0.4021
H 1.0559 0.5498 -2.9944
H 1.5573 -2.7696 1.8780
O -1.5953 0.3613 -1.0087
SMILES: CCCP(=O)(OC)OC

35
C13H13F4NO2S2
H 1.8699 1.5376 -1.8682
F 5.3263 -0.9483 1.2877
H 1.6141 -2.4800 -0.5249
H -0.1336 0.0975 2.4002
H 0.4324 -0.6724 -1.7103
C -2.7365 1.0931 -0.9650
C 3.0380 -1.2816 0.3990
N -3.7890 1.1339 -0.2064
F 1.1078 -3.5133 1.6762
F -0.3510 -2.3979 2.8015
H -4.3210 -1.9799 -1.3221
C -4.4879 -0.0478 -0.2882
C 0.7850 -2.2859 2.0980
S -2.5257 -0.3841 -1.8392
C -1.8002 2.2504 -1.1367
C 1.4350 -0.5041 -1.3150
H 1.4086 0.5677 1.6818
H 2.4589 1.0900 -0.2801
H 1.5624 3.6952 -0.5191
C 0.3793 1.6287 -0.3933
S 0.7974 3.2144 0.4683
O -0.4821 1.8334 -1.4688
C -3.9588 -0.9878 -1.1167
H -2.1302 2.8689 -1.9698
O -0.3158 0.8674 0.5512
C 1.6255 0.9713 -0.9702
H -0.3551 -1.5938 0.4927
H -1.8139 2.8511 -0.2284
C 4.1449 -1.1088 0.8237
C 0.4426 0.1035 1.4776
H 2.1422 -0.7702 -2.0999
H -5.3843 -0.1708 0.2978
C 1.6822 -1.4630 -0.1360
F 1.7327 -1.8948 2.9566
C 0.6000 -1.3195 0.9458
SMILES: FC#C[C@@H]1CC[C@@](S)(OCc2nccs2)OC[C@@H]1C(F)(F)F

35
C13H13F4NO2S2
H -1.5478 -5.0942 -1.5817
H 1.9673 1.4903 -1.6661
H 1.7145 -1.8628 1.2394
C -2.3589 2.0692 -2.0410
C 0.6816 2.6790 -0.4041
H -0.8970 -0.0257 0.1288
H -1.0029 -0.2340 1.8769
C -1.0538 1.8332 1.2561
F -2.5901 1.4084 2.9785
C 1.8857 -2.0474 0.1787
C -2.4959 1.8630 1.7202
H -0.4803 2.2550 2.0838
C 1.0514 -3.2006 -0.2767
H 1.3093 2.9526 0.4461
S -0.4444 -2.9540 -1.1034
N 1.3554 -4.4425 -0.0444
C 0.3706 -5.2720 -0.5239
C -0.5878 0.3905 1.0883
C 1.1333 1.3433 -0.9828
H 2.9400 -2.2778 0.0302
H 3.8599 0.5489 -0.4591
H 0.4799 -6.3387 -0.4123
C -1.6683 2.3644 -1.1075
C -0.7985 2.7143 0.0232
O 1.5027 -0.9115 -0.5871
H 0.8131 3.4492 -1.1629
H 0.3298 0.8960 -1.5700
F -2.9998 3.1010 1.7112
F -3.1145 1.7646 -3.0271
F -3.2977 1.0969 0.9734
C 1.5777 0.3241 0.0611
S 3.2499 0.6888 0.7239
H -1.0300 3.7410 0.3100
O 0.8270 0.3375 1.2442
C -0.6812 -4.6501 -1.1240
SMILES: FC#C[C@@H]1CC[C@](S)(OCc2nccs2)OC[C@@H]1C(F)(F)F

28
C10H16ClN
C 1.8432 -2.0732 -0.6055
H 0.3094 -0.4279 1.9263
N 1.8728 -2.6754 -1.5930
C 1.7863 -1.2699 0.6233
C 2.6386 -0.0061 0.4664
H -3.4021 1.4878 -0.5952
C 0.3290 -0.9110 0.9472
H 2.6183 1.8430 -0.6463
H -1.8157 0.7646 1.2141
H -0.2541 -1.8265 1.0184
Cl 0.5163 2.3162 1.2074
H -1.8659 2.3334 -0.6770
H 2.6788 0.4947 1.4343
C 2.0339 0.9272 -0.5712
H 0.1862 1.8997 -1.0586
H -2.3375 -1.6401 0.9523
C -1.7614 0.3384 0.2087
H -0.2539 -0.4751 -1.0663
H -3.6607 -0.6851 0.3072
H -2.5054 -1.4343 -0.7922
H 2.1914 -1.8880 1.4256
C -2.6083 -0.9319 0.1720
H -2.2111 1.0107 -1.8017
H 2.0529 0.4447 -1.5528
H 3.6571 -0.2718 0.1866
C -0.2869 0.0282 -0.0898
C 0.5841 1.2719 -0.2674
C -2.3354 1.3559 -0.7727
SMILES: CC(C)[C@@H]1C[C@@H](C#N)CC[C@@H]1Cl

28
C10H16ClN
H 1.7884 0.8806 -1.5783
Cl -0.3244 2.4517 -1.6972
C -1.8561 1.4493 0.2806
C -0.1362 -0.8758 0.6980
H -2.8583 -0.4539 0.4333
H 0.6972 -1.3802 1.1843
H -1.3989 2.1875 0.9430
H 3.5502 -0.6893 -1.0620
C -0.5672 0.3570 2.7881
H 0.7227 -1.9728 -1.7743
H -2.6907 1.9361 -0.2218
H 1.8553 -1.2059 -2.8757
C -2.3492 0.2557 1.0894
H -3.0680 0.5799 1.8411
C 0.3760 0.3273 -0.1023
C 1.0330 -1.0119 -2.1876
C -0.8270 1.0110 -0.7486
H -1.5477 -1.3805 2.2470
H 2.5264 -1.5973 0.0372
H -0.6076 -1.5971 0.0266
C -1.1801 -0.4814 1.7502
N -0.0780 1.0345 3.5879
C 1.4882 -0.0502 -1.0948
H 3.0163 0.0485 0.4485
H 0.2084 -0.6065 -2.7733
H -1.2919 0.3431 -1.4742
C 2.7121 -0.6032 -0.3712
H 0.8071 1.0438 0.6061
SMILES: CC(C)[C@@H]1C[C@@H](C#N)CC[C@H]1Cl